Reaction enthalpies from bond strengths (computed, isolated molecules, 298.15 K, bond dissociation enthalpies in kJ/mol, from a machine-learned potential, ±2 kJ/mol)

CC(=S)OCS(C)=O + chlorine (ClCl) -> hydrogen chloride (Cl) + CC(=S)OCS(=O)CCl
Broken: H-C in CC(=S)OCS(C)=O 427.1, Cl-Cl in chlorine (ClCl) 242.0
Formed: H-Cl in hydrogen chloride (Cl) 431.1, C-Cl in CC(=S)OCS(=O)CCl 339.3
ΔH = 669.1 - 770.4 = -101.3 kJ/mol